## Heats of reaction, computed (gas phase, 298.15 K, from a machine-learned potential, ±3 kJ/mol)

reaction	reaction enthalpy (kJ/mol)	ΔG (kJ/mol)
CS(=O)(=O)COC(=O)C(N)O + chlorine, ClCl → NC(O)C(=O)OCS(=O)(=O)CCl + hydrogen chloride, Cl	-97	-93
CS(=O)(=O)COC(=O)C(N)O + methane, C → CC(N)O + CS(=O)(=O)COC=O	33	23
CS(=O)(=O)COC(=O)C(N)O + chlorine, ClCl → CS(=O)(=O)C(Cl)OC(=O)C(N)O + hydrogen chloride, Cl	-105	-102
CS(=O)(=O)COC(=O)C(N)O + methane, C → CC(=O)OCS(C)(=O)=O + NCO	18	5
CS(=O)(=O)COC(=O)C(N)O → CS(=O)(=O)COC(=O)C(N)=O + hydrogen, [H][H]	23	-15
CS(=O)(=O)COC(=O)C(N)O + water, O → CS(=O)(=O)CO + NC(O)C(=O)O	-4	-10
O=[N+]([O-])c1ccc(-c2ncccc2B(O)O)cc1 + nitric acid, O[N+](=O)[O-] → O=[N+]([O-])c1ccc(-c2ncc([N+](=O)[O-])cc2B(O)O)cc1 + water, O	-115	-109
O=[N+]([O-])c1ccc(-c2ncccc2B(O)O)cc1 + nitric acid, O[N+](=O)[O-] → O=[N+]([O-])c1ccc(-c2nc([N+](=O)[O-])ccc2B(O)O)cc1 + water, O	-117	-111
O=[N+]([O-])c1ccc(-c2ncccc2B(O)O)cc1 + chlorine, ClCl → O=[N+]([O-])c1ccc(-c2nccc(Cl)c2B(O)O)cc1 + hydrogen chloride, Cl	-116	-115
O=[N+]([O-])c1ccc(-c2ncccc2B(O)O)cc1 + 3 hydrogen, [H][H] → Nc1ccc(-c2ncccc2B(O)O)cc1 + 2 water, O	-462	-449
O=[N+]([O-])c1ccc(-c2ncccc2B(O)O)cc1 + chlorine, ClCl → O=[N+]([O-])c1ccc(-c2ncccc2B(O)O)cc1Cl + hydrogen chloride, Cl	-92	-90